Calculated conformers (gas phase, atoms numbered as in the SMILES, hydrogens last, ±0.004 eV):

C=C(C)C(=O)/C=C/C(O)O

conformer	shape	energy above the lowest (eV)
1	C1-C2-C4-O5 171°; C2-C4-C6-C7 170°; C6-C7-C8-O9 2°; C7-C8-O9-H19 -179°; C7-C8-O10-H20 -54°	0.000
2	C1-C2-C4-O5 177°; C2-C4-C6-C7 175°; C6-C7-C8-O9 15°; C7-C8-O9-H19 61°; C7-C8-O10-H20 176°	0.023
3	C1-C2-C4-O5 169°; C2-C4-C6-C7 169°; C6-C7-C8-O9 126°; C7-C8-O9-H19 180°; C7-C8-O10-H20 -57°	0.055
4	C1-C2-C4-O5 151°; C2-C4-C6-C7 -31°; C6-C7-C8-O9 -139°; C7-C8-O9-H19 -176°; C7-C8-O10-H20 -58°	0.060
5	C1-C2-C4-O5 5°; C2-C4-C6-C7 -178°; C6-C7-C8-O9 1°; C7-C8-O9-H19 180°; C7-C8-O10-H20 -54°	0.083

C=C(C)C(=O)/C=C\C(O)O

conformer	shape	energy above the lowest (eV)
1	C1-C2-C4-O5 -167°; C2-C4-C6-C7 -155°; C6-C7-C8-O9 164°; C7-C8-O9-H19 170°; C7-C8-O10-H20 73°; hydrogen bond O10-H···O5 2.02 Å	0.000
2	C1-C2-C4-O5 171°; C2-C4-C6-C7 143°; C6-C7-C8-O9 68°; C7-C8-O9-H19 -54°; C7-C8-O10-H20 173°; hydrogen bond O9-H···O5 1.85 Å	0.010
3	C1-C2-C4-O5 -166°; C2-C4-C6-C7 -167°; C6-C7-C8-O9 57°; C7-C8-O9-H19 -69°; C7-C8-O10-H20 62°; hydrogen bond O9-H···O5 2.06 Å; hydrogen bond O10-H···O5 2.06 Å	0.044
4	C1-C2-C4-O5 -165°; C2-C4-C6-C7 -158°; C6-C7-C8-O9 14°; C7-C8-O9-H19 -48°; C7-C8-O10-H20 -177°; hydrogen bond O9-H···O5 1.77 Å	0.063

OCCc1ccc(C2CCC2)o1

conformer	shape	energy above the lowest (eV)
1	H13-O1-C2-C3 52°; O1-C2-C3-C4 -63°; C2-C3-C4-C5 103°; C6-C7-C8-C9 -126°	0.000
2	H13-O1-C2-C3 -51°; O1-C2-C3-C4 70°; C2-C3-C4-C5 120°; C6-C7-C8-C9 -127°	0.010
3	H13-O1-C2-C3 52°; O1-C2-C3-C4 -70°; C2-C3-C4-C5 -122°; C6-C7-C8-C9 124°	0.011
4	H13-O1-C2-C3 179°; O1-C2-C3-C4 180°; C2-C3-C4-C5 -112°; C6-C7-C8-C9 -126°	0.063
5	H13-O1-C2-C3 -51°; O1-C2-C3-C4 70°; C2-C3-C4-C5 120°; C6-C7-C8-C9 52°	0.069

CC(C)(C)[C@@H]1CN[C@@](S)(CCCc2nnsn2)C1

conformer	shape	energy above the lowest (eV)
1	C1-C2-C5-C6 -57°; N7-C8-S9-H32 62°; N7-C8-C10-C11 -59°; C8-C10-C11-C12 177°; C10-C11-C12-C13 -178°	0.000
2	C1-C2-C5-C6 -179°; N7-C8-S9-H32 -66°; N7-C8-C10-C11 61°; C8-C10-C11-C12 -115°; C10-C11-C12-C13 68°	0.013
3	C1-C2-C5-C6 63°; N7-C8-S9-H32 69°; N7-C8-C10-C11 38°; C8-C10-C11-C12 62°; C10-C11-C12-C13 61°	0.040
4	C1-C2-C5-C6 64°; N7-C8-S9-H32 53°; N7-C8-C10-C11 -179°; C8-C10-C11-C12 -170°; C10-C11-C12-C13 65°	0.055
5	C1-C2-C5-C6 -176°; N7-C8-S9-H32 53°; N7-C8-C10-C11 179°; C8-C10-C11-C12 -172°; C10-C11-C12-C13 64°	0.055